**Enthalpies of isomers (calculated, gas phase, 298.15 K)**

C10H11NO2 (±0.6 kcal/mol):

isomer	enthalpy above the lowest of these (kcal/mol)
CC(=O)N(C(C)=O)c1ccccc1	0.0
COC(=O)C#C[C@H]1CC[C@H](C#N)C1	56.0
O=Cc1ccc2c(c1)[C@H](O)NCC2	15.7
CN(C)c1ccc2occ(O)c2c1	37.3

C5H11NO (±0.3 kcal/mol):

isomer	enthalpy above the lowest of these (kcal/mol)
N[C@H](O)CC1CC1	3.9
C1CCOCNC1	0.0

C3H8O4S (±0.4 kcal/mol):

isomer	enthalpy above the lowest of these (kcal/mol)
COCOS(C)(=O)=O	15.5
CS(=O)(=O)CC(O)O	2.5
CCOS(=O)(=O)OC	9.7
CCCOS(=O)(=O)O	0.0

C13H23P (±0.2 kcal/mol):

isomer	enthalpy above the lowest of these (kcal/mol)
CP(C)[C@H]1CC[C@]23CC[C@H]2CC[C@@H]3C1	0.0
CP(C)[C@H]1CC[C@]23CC[C@@H]2CC[C@@H]3C1	21.6
CP(C)[C@H]1CC[C@]23CC[C@@H]2CC[C@H]3C1	47.8
CP(C)[C@H]1CC[C@@]23CC[C@H]2CC[C@H]3C1	24.4

C10H11NO (±0.2 kcal/mol):

isomer	enthalpy above the lowest of these (kcal/mol)
N[C@@H]1C=C[C@@H](c2ccco2)C=C1	0.0
N[C@@H]1C=C[C@H](c2ccco2)C=C1	0.2

C5H8ClF3O2S (±0.5 kcal/mol):

isomer	enthalpy above the lowest of these (kcal/mol)
C[S@](=O)[C@H](Cl)CCOC(F)(F)F	14.0
CS(=O)(=O)[C@H](Cl)CCC(F)(F)F	0.0